# Calculated electron affinities of radicals (isolated molecules, 298.15 K, ±0.5 kcal/mol)

radical: anion | electron affinity (kcal/mol)
CCC1=CC[CH]S1(=O)=O: CCC1=CC[CH-]S1(=O)=O | 40.4
[CH2]C(=O)OCNCN(C)C: [CH2-]C(=O)OCNCN(C)C | 44.2